Computed loss of hydrogen from the alcohol by substituent (gas phase, 298.15 K, ±0.6 kcal/mol)

substituent: molecule, product, reaction enthalpy (kcal/mol)
vinyl: C=CCOC(=O)C(O)O, C=CCOC(=O)C(=O)O + [H][H], 6.9
methyl: CCOC(=O)C(O)O, CCOC(=O)C(=O)O + [H][H], 6.8
acetyl: CC(=O)COC(=O)C(O)O, CC(=O)COC(=O)C(=O)O + [H][H], 8.0
carbamoyl: NC(=O)COC(=O)C(O)O, NC(=O)COC(=O)C(=O)O + [H][H], 8.5
chloro: O=C(OCCl)C(O)O, O=C(O)C(=O)OCCl + [H][H], 7.7
acetamido: CC(=O)NCOC(=O)C(O)O, CC(=O)NCOC(=O)C(=O)O + [H][H], 10.1
trifluoromethyl: O=C(OCC(F)(F)F)C(O)O, O=C(O)C(=O)OCC(F)(F)F + [H][H], 8.9
aminomethyl: NCCOC(=O)C(O)O, NCCOC(=O)C(=O)O + [H][H], 8.2